# Conformers, computed (isolated molecules, atoms numbered as in the SMILES, hydrogens last, from a machine-learned potential, ±0.1 kcal/mol)

## C#C/C=N/C(=O)Cc1cccs1

conformer	shape	ΔE (kcal/mol)
1	C3-N4-C5-O6 -63°; N4-C5-C7-C8 -64°; C5-C7-C8-C9 107°	0.00
2	C3-N4-C5-O6 -57°; N4-C5-C7-C8 -68°; C5-C7-C8-C9 -81°	0.23
3	C3-N4-C5-O6 -63°; N4-C5-C7-C8 -68°; C5-C7-C8-C9 -78°	0.23
4	C3-N4-C5-O6 56°; N4-C5-C7-C8 63°; C5-C7-C8-C9 83°	0.24
5	C3-N4-C5-O6 43°; N4-C5-C7-C8 173°; C5-C7-C8-C9 97°	1.04

## C#C/C=N\C(=O)Cc1cccs1

conformer	shape	ΔE (kcal/mol)
1	C3-N4-C5-O6 -82°; N4-C5-C7-C8 -76°; C5-C7-C8-C9 93°	0.00
2	C3-N4-C5-O6 -82°; N4-C5-C7-C8 -81°; C5-C7-C8-C9 -80°	0.11
3	C3-N4-C5-O6 -90°; N4-C5-C7-C8 -175°; C5-C7-C8-C9 -99°	1.30
4	C3-N4-C5-O6 -90°; N4-C5-C7-C8 -179°; C5-C7-C8-C9 -98°	1.31

## CC(=O)OC(=O)CCC(=O)C(C)(C)C

conformer	shape	ΔE (kcal/mol)
1	C1-C2-O4-C5 -41°; C2-O4-C5-O6 -19°; O4-C5-C7-C8 -154°; C5-C7-C8-C9 59°; C7-C8-C9-O10 7°	0.00
2	C1-C2-O4-C5 41°; C2-O4-C5-O6 19°; O4-C5-C7-C8 149°; C5-C7-C8-C9 -63°; C7-C8-C9-O10 8°	0.14
3	C1-C2-O4-C5 -32°; C2-O4-C5-O6 -23°; O4-C5-C7-C8 -30°; C5-C7-C8-C9 -54°; C7-C8-C9-O10 -9°	0.39
4	C1-C2-O4-C5 32°; C2-O4-C5-O6 22°; O4-C5-C7-C8 34°; C5-C7-C8-C9 57°; C7-C8-C9-O10 -9°	0.63
5	C1-C2-O4-C5 -167°; C2-O4-C5-O6 -151°; O4-C5-C7-C8 153°; C5-C7-C8-C9 -64°; C7-C8-C9-O10 -13°	0.71

## CC(C)CC(=O)O/N=C/CC(=O)O

conformer	shape	ΔE (kcal/mol)
1	C1-C2-C4-C5 -67°; C2-C4-C5-O6 -23°; C4-C5-O7-N8 176°; C5-O7-N8-C9 177°; N8-C9-C10-C11 129°	0.00
2	C1-C2-C4-C5 170°; C2-C4-C5-O6 -25°; C4-C5-O7-N8 176°; C5-O7-N8-C9 179°; N8-C9-C10-C11 -127°	0.00
3	C1-C2-C4-C5 -172°; C2-C4-C5-O6 33°; C4-C5-O7-N8 -176°; C5-O7-N8-C9 -174°; N8-C9-C10-C11 -129°	0.04
4	C1-C2-C4-C5 180°; C2-C4-C5-O6 -118°; C4-C5-O7-N8 -180°; C5-O7-N8-C9 175°; N8-C9-C10-C11 127°	0.48
5	C1-C2-C4-C5 179°; C2-C4-C5-O6 -115°; C4-C5-O7-N8 -180°; C5-O7-N8-C9 179°; N8-C9-C10-C11 -131°	0.50

## CC(C)CC(=O)O/N=C\CC(=O)O

conformer	shape	ΔE (kcal/mol)
1	C1-C2-C4-C5 168°; C2-C4-C5-O6 -7°; C4-C5-O7-N8 3°; C5-O7-N8-C9 -178°; N8-C9-C10-C11 179°	0.00
2	C1-C2-C4-C5 59°; C2-C4-C5-O6 -101°; C4-C5-O7-N8 6°; C5-O7-N8-C9 -180°; N8-C9-C10-C11 -179°	0.38
3	C1-C2-C4-C5 171°; C2-C4-C5-O6 -30°; C4-C5-O7-N8 176°; C5-O7-N8-C9 177°; N8-C9-C10-C11 -179°	0.49
4	C1-C2-C4-C5 66°; C2-C4-C5-O6 36°; C4-C5-O7-N8 -175°; C5-O7-N8-C9 -175°; N8-C9-C10-C11 179°	0.53
5	C1-C2-C4-C5 174°; C2-C4-C5-O6 -35°; C4-C5-O7-N8 166°; C5-O7-N8-C9 85°; N8-C9-C10-C11 -122°; hydrogen bond O13-H···O6 1.78 Å	1.78

## NC[C@H]1CCCSCSC1

conformer	shape	ΔE (kcal/mol)
1	H11-N1-C2-C3 68°; N1-C2-C3-C4 65°	0.00
2	H11-N1-C2-C3 171°; N1-C2-C3-C4 169°	0.49
3	H11-N1-C2-C3 -55°; N1-C2-C3-C4 177°	0.77
4	H11-N1-C2-C3 76°; N1-C2-C3-C4 177°	0.80
5	H11-N1-C2-C3 177°; N1-C2-C3-C4 70°	0.87